Calculated bonds broken and formed (isolated molecules, 298.15 K, bond dissociation enthalpies in kJ/mol, ±2 kJ/mol)

OCc1nc(-c2ccccc2)c[nH]1 + hydrogen bromide (Br) → Brc1nc(-c2ccccc2)c[nH]1 + methanol (CO); broken C-C in OCc1nc(-c2ccccc2)c[nH]1 444.4, Br-H in hydrogen bromide (Br) 364.7; formed C-Br in Brc1nc(-c2ccccc2)c[nH]1 351.2, C-H in methanol (CO) 401.6; ΔH 809.1 - 752.8 = 56.3 kJ/mol

OCc1ncc[nH]1 + chlorine (ClCl) → hydrogen chloride (Cl) + OCc1ncc(Cl)[nH]1; broken H-C in OCc1ncc[nH]1 503.1, Cl-Cl in chlorine (ClCl) 242.0; formed H-Cl in hydrogen chloride (Cl) 431.1, C-Cl in OCc1ncc(Cl)[nH]1 422.3; ΔH 745.1 - 853.4 = -108.3 kJ/mol

Oc1c[nH]c(F)n1 + hydrogen ([H][H]) → Oc1c[nH]cn1 + hydrogen fluoride (F); broken C-F in Oc1c[nH]c(F)n1 542.2, H-H in hydrogen ([H][H]) 435.4; formed C-H in Oc1c[nH]cn1 492.2, F-H in hydrogen fluoride (F) 570.3; ΔH 977.6 - 1062.5 = -84.9 kJ/mol